# Calculated bond strengths (isolated molecules, 298.15 K, some bonds left out, ±2 kJ/mol)

## CP(C)c1cccnc1 (3-dimethylphosphinopyridine)

| bond | radicals formed | bond dissociation enthalpy (kJ/mol) |
| --- | --- | --- |
| C-P | [CH3] (methyl radical) + C[P]c1cccnc1 | 294.1 |
| C-P | C[P]C + [c]1cccnc1 | 357.8 |
| C-H | [CH2]P(C)c1cccnc1 + [H] (hydrogen atom) | 406.3 |
| C-H | CP(C)c1[c]nccc1 + [H] (hydrogen atom) | 443.1 |
| C-H | CP(C)c1cc[c]nc1 + [H] (hydrogen atom) | 448.0 |
| C-H | CP(C)c1[c]ccnc1 + [H] (hydrogen atom) | 462.7 |
| C-H | CP(C)c1c[c]cnc1 + [H] (hydrogen atom) | 471.4 |

## CP(C)c1cccnc1F

| bond | radicals formed | bond dissociation enthalpy (kJ/mol) |
| --- | --- | --- |
| C-P | [CH3] (methyl radical) + C[P]c1cccnc1F | 297.6 |
| C-P | C[P]C + Fc1[c]cccn1 | 367.5 |
| C-H | [CH2]P(C)c1cccnc1F + [H] (hydrogen atom) | 410.8 |
| C-H | CP(C)c1cc[c]nc1F + [H] (hydrogen atom) | 455.1 |
| C-H | CP(C)c1[c]ccnc1F + [H] (hydrogen atom) | 466.5 |
| C-H | CP(C)c1c[c]cnc1F + [H] (hydrogen atom) | 478.2 |
| C-F | CP(C)c1[c]nccc1 + [F] (fluorine atom) | 524.9 |

## CP(C)c1ncccc1-c1ccc([N+](=O)[O-])cc1

| bond | radicals formed | bond dissociation enthalpy (kJ/mol) |
| --- | --- | --- |
| C-P | [CH3] (methyl radical) + C[P]c1ncccc1-c1ccc([N+](=O)[O-])cc1 | 298.0 |
| C-P | C[P]C + O=[N+]([O-])c1ccc(-c2[c]nccc2)cc1 | 330.3 |
| C-H | [CH2]P(C)c1ncccc1-c1ccc([N+](=O)[O-])cc1 + [H] (hydrogen atom) | 408.9 |
| C-H | CP(C)c1n[c]ccc1-c1ccc([N+](=O)[O-])cc1 + [H] (hydrogen atom) | 448.4 |
| C-H | CP(C)c1ncc[c]c1-c1ccc([N+](=O)[O-])cc1 + [H] (hydrogen atom) | 468.4 |
| C-H | CP(C)c1nc[c]cc1-c1ccc([N+](=O)[O-])cc1 + [H] (hydrogen atom) | 474.2 |
| C-H | CP(C)c1ncccc1-c1c[c]c([N+](=O)[O-])cc1 + [H] (hydrogen atom) | 483.0 |
| C-C | CP(C)c1[c]cccn1 + O=[N+]([O-])c1cc[c]cc1 | 493.3 |

## CP(C)c1ncccc1Br

| bond | radicals formed | bond dissociation enthalpy (kJ/mol) |
| --- | --- | --- |
| C-P | [CH3] (methyl radical) + C[P]c1ncccc1Br | 292.3 |
| C-P | C[P]C + Brc1[c]nccc1 | 335.7 |
| C-Br | CP(C)c1[c]cccn1 + [Br] (bromine atom) | 336.0 |
| C-H | [CH2]P(C)c1ncccc1Br + [H] (hydrogen atom) | 405.2 |
| C-H | CP(C)c1n[c]ccc1Br + [H] (hydrogen atom) | 448.8 |
| C-H | CP(C)c1ncc[c]c1Br + [H] (hydrogen atom) | 472.5 |
| C-H | CP(C)c1nc[c]cc1Br + [H] (hydrogen atom) | 472.8 |

## CS(=O)(=O)Oc1ccccn1 (2-methylsulfonyloxypyridine)

| bond | radicals formed | bond dissociation enthalpy (kJ/mol) |
| --- | --- | --- |
| O-S | C[S](=O)=O + [O]c1ccccn1 | 270.9 |
| C-S | [CH3] (methyl radical) + O=[S](=O)Oc1ccccn1 | 330.2 |
| C-O | CS([O])(=O)=O + [c]1ccccn1 | 419.3 |
| C-H | [CH2]S(=O)(=O)Oc1ccccn1 + [H] (hydrogen atom) | 439.2 |
| C-H | CS(=O)(=O)Oc1ccc[c]n1 + [H] (hydrogen atom) | 455.6 |
| C-H | CS(=O)(=O)Oc1c[c]ccn1 + [H] (hydrogen atom) | 472.6 |
| C-H | CS(=O)(=O)Oc1cc[c]cn1 + [H] (hydrogen atom) | 480.0 |
| C-H | CS(=O)(=O)Oc1[c]cccn1 + [H] (hydrogen atom) | 483.7 |

## CS(=O)(=O)Oc1ncccc1O

| bond | radicals formed | bond dissociation enthalpy (kJ/mol) |
| --- | --- | --- |
| O-S | C[S](=O)=O + [O]c1ncccc1O | 231.5 |
| C-S | [CH3] (methyl radical) + O=[S](=O)Oc1ncccc1O | 335.6 |
| O-H | CS(=O)(=O)Oc1ncccc1[O] + [H] (hydrogen atom) | 386.0 |
| C-O | CS([O])(=O)=O + Oc1[c]nccc1 | 420.1 |
| C-H | [CH2]S(=O)(=O)Oc1ncccc1O + [H] (hydrogen atom) | 440.2 |
| C-H | CS(=O)(=O)Oc1n[c]ccc1O + [H] (hydrogen atom) | 459.8 |
| C-H | CS(=O)(=O)Oc1nc[c]cc1O + [H] (hydrogen atom) | 477.6 |
| C-H | CS(=O)(=O)Oc1ncc[c]c1O + [H] (hydrogen atom) | 481.6 |
| C-O | CS(=O)(=O)Oc1[c]cccn1 + [OH] (hydroxyl radical) | 481.8 |